Calculated positions (Å), displacements from the relaxed shape (Å), forces (eV/Å, ±0.009) and work on the way back, half of force times distance (eV), distorted molecules. Atoms in the order of the SMILES, hydrogens last

Cc1ccc(CC(=S)OCC(C)C)cc1

C1: at (1.658, 1.991, -3.663); moved by (0.037, 0.036, -0.089); force (-1.697, -4.258, 3.143); work (0.248)
C2: at (0.724, 2.038, -2.327); moved by (-0.095, 0.120, -0.023); force (5.126, -0.527, 1.160); work (0.288)
C3: at (-0.576, 1.733, -2.357); moved by (-0.024, 0.073, -0.029); force (-1.049, 0.442, 4.080); work (0.030)
C4: at (-1.349, 1.680, -1.169); moved by (-0.051, 0.033, -0.014); force (2.016, 0.275, -0.073); work (0.046)
C5: at (-0.690, 1.879, 0.037); moved by (0.001, -0.015, -0.037); force (-3.567, -0.239, 2.102); work (0.039)
C6: at (-1.533, 1.793, 1.367); moved by (-0.037, -0.012, 0.019); force (0.433, 1.128, -0.902); work (0.023)
C7: at (-1.649, 0.357, 1.717); moved by (0.022, 0.001, -0.014); force (-2.727, -0.598, -0.201); work (0.029)
S8: at (-3.066, -0.537, 1.586); moved by (0.024, -0.089, -0.064); force (0.875, 0.815, 0.014); work (0.026)
O9: at (-0.518, -0.110, 2.111); moved by (-0.019, 0.034, 0.010); force (1.950, -0.620, 0.396); work (0.027)
C10: at (-0.352, -1.520, 2.376); moved by (0.024, 0.035, 0.024); force (-0.638, -0.235, -0.541); work (0.018)
C11: at (-0.183, -2.353, 1.101); moved by (0.010, -0.011, 0.034); force (-0.253, 0.906, -3.441); work (0.065)
C12: at (-0.064, -3.828, 1.454); moved by (-0.022, -0.013, 0.029); force (3.186, -0.020, -3.424); work (0.085)
C13: at (1.041, -1.827, 0.135); moved by (0.040, 0.009, -0.133); force (-1.190, 2.785, 8.421); work (0.571)
C14: at (0.626, 2.101, 0.199); moved by (-0.050, -0.050, 0.095); force (2.282, 0.273, -5.294); work (0.315)
C15: at (1.393, 2.166, -1.007); moved by (-0.027, 0.002, 0.064); force (-1.056, 0.424, -1.737); work (0.041)
H16: at (1.178, 1.253, -4.368); moved by (-0.017, -0.039, -0.042); force (0.545, 1.012, 0.545); work (0.036)
H17: at (1.655, 2.934, -3.998); moved by (0.014, -0.027, -0.004); force (0.345, 3.286, -1.761); work (0.038)
H18: at (2.673, 1.610, -3.407); moved by (0.022, -0.042, -0.012); force (-0.794, 0.490, -0.163); work (0.018)
H19: at (-1.011, 1.484, -3.202); moved by (0.029, 0.021, 0.072); force (-2.090, -0.903, -4.093); work (0.187)
H20: at (-2.388, 1.469, -1.120); moved by (-0.029, 0.037, 0.072); force (-0.700, -0.205, -0.352); work (0.006)
H21: at (-0.961, 2.336, 2.132); moved by (0.010, 0.023, -0.025); force (-0.100, -0.342, -0.047); work (0.004)
H22: at (-2.506, 2.305, 1.289); moved by (-0.027, 0.056, 0.065); force (0.356, -0.582, -0.171); work (0.027)
H23: at (0.517, -1.592, 3.023); moved by (0.006, 0.044, 0.041); force (0.166, 0.089, -0.086); work (-0.001)
H24: at (-1.246, -1.823, 2.927); moved by (0.009, 0.071, 0.027); force (0.139, -0.206, -0.061); work (0.008)
H25: at (-1.099, -2.281, 0.386); moved by (0.001, -0.064, -0.086); force (1.145, 0.230, 1.651); work (0.078)
H26: at (0.866, -3.955, 2.036); moved by (0.013, 0.019, 0.005); force (-0.523, -0.386, -0.092); work (0.007)
H27: at (-0.908, -4.042, 1.975); moved by (-0.007, 0.138, -0.011); force (-2.291, -1.318, 1.702); work (0.092)
H28: at (0.011, -4.517, 0.458); moved by (-0.044, -0.098, -0.066); force (-0.212, 1.691, 2.444); work (0.159)
H29: at (0.882, -0.777, -0.107); moved by (-0.013, 0.007, -0.117); force (0.224, -0.021, 0.143); work (0.010)
H30: at (1.929, -1.990, 0.810); moved by (0.005, -0.033, -0.029); force (-0.393, 0.486, -1.089); work (-0.007)
H31: at (1.086, -2.356, -0.654); moved by (-0.019, 0.047, 0.004); force (0.353, -3.904, -5.548); work (0.106)
H32: at (1.126, 2.345, 1.044); moved by (-0.039, 0.015, -0.008); force (0.969, 0.293, 2.821); work (0.028)
H33: at (2.476, 2.402, -1.059); moved by (-0.008, 0.040, -0.033); force (-0.831, -0.264, 0.451); work (0.009)

Sum of the work: 2.659 eV. Energy above the relaxed shape: 2.643 eV

C=C[C@@H](OC/C=C/c1ccncc1)C(=O)OC

C1: at (-3.844, 2.303, 1.044); moved by (0.087, -0.076, -0.022); force (-5.957, 10.626, 5.778); work (0.726)
C2: at (-3.506, 1.387, 0.355); moved by (0.045, 0.004, 0.083); force (1.087, -7.257, -8.366); work (0.337)
C3: at (-2.351, 0.566, 0.540); moved by (-0.011, 0.028, 0.012); force (2.111, -1.508, 0.325); work (0.031)
O4: at (-2.758, -0.793, 0.426); moved by (-0.033, 0.015, 0.041); force (1.035, -0.638, 0.607); work (0.009)
C5: at (-1.764, -1.722, 1.044); moved by (0.034, 0.002, 0.087); force (-1.577, -1.801, -8.373); work (0.393)
C6: at (-0.445, -1.693, 0.165); moved by (0.052, 0.047, -0.059); force (-6.734, -1.790, 0.095); work (0.220)
C7: at (0.607, -1.391, 0.783); moved by (-0.057, -0.006, -0.004); force (5.322, 1.544, 2.197); work (0.161)
C8: at (1.880, -1.326, 0.062); moved by (-0.069, -0.024, -0.023); force (3.514, 0.385, 1.307); work (0.141)
C9: at (2.090, -1.217, -1.322); moved by (0.043, 0.010, -0.016); force (-4.680, -0.295, 0.707); work (0.108)
C10: at (3.246, -1.201, -1.949); moved by (-0.057, -0.060, -0.058); force (5.646, 0.512, 0.673); work (0.196)
N11: at (4.477, -1.197, -1.203); moved by (0.026, -0.077, 0.000); force (-2.073, 0.498, 0.114); work (0.046)
C12: at (4.346, -1.147, 0.182); moved by (-0.003, 0.034, 0.056); force (-4.491, -1.008, -6.258); work (0.186)
C13: at (3.118, -1.288, 0.786); moved by (-0.023, -0.022, -0.020); force (-1.189, 0.352, 1.520); work (0.005)
C14: at (-1.264, 0.971, -0.525); moved by (0.003, 0.029, -0.039); force (-1.031, 1.185, 6.510); work (0.111)
O15: at (-1.207, 0.592, -1.600); moved by (-0.007, 0.046, 0.019); force (0.347, -1.621, -5.292); work (0.089)
O16: at (-0.408, 1.849, 0.071); moved by (0.036, -0.003, 0.025); force (-0.342, -0.650, -0.668); work (0.014)
C17: at (0.535, 2.318, -0.877); moved by (-0.007, -0.046, -0.017); force (0.527, 1.793, 0.335); work (0.046)
H18: at (-3.351, 2.625, 1.922); moved by (0.031, 0.003, -0.044); force (0.645, -0.036, 0.906); work (0.010)
H19: at (-4.778, 3.038, 0.847); moved by (0.021, 0.060, 0.013); force (2.160, -1.993, 0.093); work (0.037)
H20: at (-4.000, 1.173, -0.627); moved by (0.095, 0.035, 0.005); force (0.134, 0.068, 0.979); work (-0.010)
H21: at (-1.908, 0.736, 1.527); moved by (0.041, 0.005, -0.004); force (0.079, 0.062, -0.013); work (-0.002)
H22: at (-2.267, -2.738, 0.980); moved by (0.026, -0.046, 0.085); force (0.631, 1.308, 0.163); work (0.015)
H23: at (-1.609, -1.442, 1.954); moved by (0.026, 0.039, -0.059); force (1.151, 1.613, 5.586); work (0.118)
H24: at (-0.530, -2.004, -0.873); moved by (0.015, 0.000, -0.049); force (0.058, 0.256, 0.256); work (0.006)
H25: at (0.665, -1.137, 1.880); moved by (-0.015, -0.008, 0.038); force (-0.250, -0.331, -1.352); work (0.022)
H26: at (1.186, -1.159, -1.922); moved by (0.024, 0.047, 0.006); force (0.050, 0.015, -0.149); work (-0.001)
H27: at (3.340, -1.079, -3.044); moved by (-0.056, 0.000, -0.077); force (0.031, -0.324, 0.915); work (0.036)
H28: at (5.193, -1.172, 0.659); moved by (-0.089, -0.012, -0.016); force (4.437, 0.132, 2.724); work (0.220)
H29: at (3.191, -1.298, 1.901); moved by (0.061, 0.014, 0.014); force (-0.674, -0.084, -0.931); work (0.028)
H30: at (1.094, 3.109, -0.354); moved by (0.001, -0.003, -0.053); force (-0.241, -0.274, -0.275); work (-0.008)
H31: at (1.240, 1.576, -1.197); moved by (0.036, 0.011, -0.013); force (0.096, -0.634, -0.126); work (0.001)
H32: at (0.013, 2.748, -1.732); moved by (-0.047, -0.060, -0.005); force (0.178, -0.105, 0.012); work (0.001)

Sum of the work: 3.293 eV. Energy above the relaxed shape: 3.160 eV